**Calculated enthalpies of homolysis (gas phase, 298.15 K, machine-learned potential, ±0.6 kcal/mol)**

C#Cc1cnc(Cl)c(B(O)OCC2CCCNC3SCSCC23)c1:

bond,radicals formed,enthalpy of homolysis (kcal/mol)
C-C,[C]#C + OB(OCC1CCCNC2SCSCC12)c1c[c]cnc1Cl,141.8
C-Cl,C#Cc1cn[c]c(B(O)OCC2CCCNC3SCSCC23)c1 + [Cl] (chlorine atom),93.9
C-B,C#Cc1c[c]c(Cl)nc1 + O[B]OCC1CCCNC2SCSCC12,123.5
B-O,C#Cc1cnc(Cl)c([B]OCC2CCCNC3SCSCC23)c1 + [OH] (hydroxyl radical),149.8
B-O,C#Cc1cnc(Cl)c([B]O)c1 + [O]CC1CCCNC2SCSCC12,140.3
C-O,C#Cc1cnc(Cl)c(B([O])O)c1 + [CH2]C1CCCNC2SCSCC12,97.4
C-C,C#Cc1cnc(Cl)c(B(O)O[CH2])c1 + [CH]1CCCNC2SCSCC12,83.7
C-H,[C]#Cc1cnc(Cl)c(B(O)OCC2CCCNC3SCSCC23)c1 + [H] (hydrogen atom),132.8
C-H,C#Cc1[c]nc(Cl)c(B(O)OCC2CCCNC3SCSCC23)c1 + [H] (hydrogen atom),110.4
O-H,C#Cc1cnc(Cl)c(B([O])OCC2CCCNC3SCSCC23)c1 + [H] (hydrogen atom),117.8
C-H,C#Cc1cnc(Cl)c(B(O)O[CH]C2CCCNC3SCSCC23)c1 + [H] (hydrogen atom),97.4
C-H,C#Cc1cnc(Cl)c(B(O)OC[C]2CCCNC3SCSCC23)c1 + [H] (hydrogen atom),97.2
C-H,C#Cc1cnc(Cl)c(B(O)OCC2[CH]CCNC3SCSCC23)c1 + [H] (hydrogen atom),100.2
C-H,C#Cc1cnc(Cl)c(B(O)OCC2C[CH]CNC3SCSCC23)c1 + [H] (hydrogen atom),99.6
C-H,C#Cc1cnc(Cl)c(B(O)OCC2CC[CH]NC3SCSCC23)c1 + [H] (hydrogen atom),95.1
N-H,C#Cc1cnc(Cl)c(B(O)OCC2CCC[N]C3SCSCC23)c1 + [H] (hydrogen atom),95.7
C-H,C#Cc1cnc(Cl)c(B(O)OCC2CCCN[C]3SCSCC32)c1 + [H] (hydrogen atom),83.8
C-H,C#Cc1cnc(Cl)c(B(O)OCC2CCCNC3S[CH]SCC23)c1 + [H] (hydrogen atom),87.4
C-H,C#Cc1cnc(Cl)c(B(O)OCC2CCCNC3SCS[CH]C23)c1 + [H] (hydrogen atom),93.1
C-H,C#Cc1cnc(Cl)c(B(O)OCC2CCCNC3SCSC[C]23)c1 + [H] (hydrogen atom),92.4
C-H,C#Cc1[c]c(B(O)OCC2CCCNC3SCSCC23)c(Cl)nc1 + [H] (hydrogen atom),114.8

C#Cc1cnc2c(n1)NCC(C=C)C2:

bond,radicals formed,enthalpy of homolysis (kcal/mol)
C-C,[C]#C + C=CC1CNc2n[c]cnc2C1,133.9
C-C,C#Cc1cnc2c(n1)NC[CH]C2 + [CH]=C (vinyl radical),100.9
C-H,[C]#Cc1cnc2c(n1)NCC(C=C)C2 + [H] (hydrogen atom),131.3
C-H,C#Cc1[c]nc2c(n1)NCC(C=C)C2 + [H] (hydrogen atom),109.8
N-H,C#Cc1cnc2c(n1)[N]CC(C=C)C2 + [H] (hydrogen atom),94.7
C-H,C#Cc1cnc2c(n1)N[CH]C(C=C)C2 + [H] (hydrogen atom),90.3
C-H,C#Cc1cnc2c(n1)NC[C](C=C)C2 + [H] (hydrogen atom),85.2
C-H,C#Cc1cnc2c(n1)NCC([C]=C)C2 + [H] (hydrogen atom),108.5
C-H,[CH]=CC1CNc2nc(C#C)cnc2C1 + [H] (hydrogen atom),111.3
C-H,C#Cc1cnc2c(n1)NCC(C=C)[CH]2 + [H] (hydrogen atom),84.4

C#Cc1cncc(NC(=O)c2nnsn2)n1:

bond,radicals formed,enthalpy of homolysis (kcal/mol)
C-C,[C]#C + O=C(Nc1cnc[c]n1)c1nnsn1,133.8
C-N,C#Cc1cnc[c]n1 + [NH]C(=O)c1nnsn1,113.9
C-N,C#Cc1cncc([NH])n1 + O=[C]c1nnsn1,91.9
C-C,C#Cc1cncc(N[C]=O)n1 + [c]1nnsn1,103.6
C-H,[C]#Cc1cncc(NC(=O)c2nnsn2)n1 + [H] (hydrogen atom),134.0
C-H,C#Cc1[c]ncc(NC(=O)c2nnsn2)n1 + [H] (hydrogen atom),109.5
C-H,C#Cc1cn[c]c(NC(=O)c2nnsn2)n1 + [H] (hydrogen atom),109.4
N-H,C#Cc1cncc([N]C(=O)c2nnsn2)n1 + [H] (hydrogen atom),104.6

C#Cc1cncnn1:

bond,radicals formed,enthalpy of homolysis (kcal/mol)
C-C,[C]#C + [c]1cncnn1,133.9
C-H,[C]#Cc1cncnn1 + [H] (hydrogen atom),134.2
C-H,C#Cc1[c]ncnn1 + [H] (hydrogen atom),106.0
C-H,C#Cc1cn[c]nn1 + [H] (hydrogen atom),111.0

C#Cc1cnnc2c1CC(OCC)CCC2:

bond,radicals formed,enthalpy of homolysis (kcal/mol)
C-C,[C]#C + CCOC1CCCc2nnc[c]c2C1,138.1
C-O,C#Cc1cnnc2c1C[CH]CCC2 + CC[O],86.4
C-O,C#Cc1cnnc2c1CC([O])CCC2 + [CH2]C (ethyl radical),86.8
C-C,C#Cc1cnnc2c1CC(O[CH2])CCC2 + [CH3] (methyl radical),86.9
C-H,[C]#Cc1cnnc2c1CC(OCC)CCC2 + [H] (hydrogen atom),132.1
C-H,C#Cc1[c]nnc2c1CC(OCC)CCC2 + [H] (hydrogen atom),109.4
C-H,C#Cc1cnnc2c1[CH]C(OCC)CCC2 + [H] (hydrogen atom),90.9
C-H,C#Cc1cnnc2c1C[C](OCC)CCC2 + [H] (hydrogen atom),94.1
C-H,C#Cc1cnnc2c1CC(O[CH]C)CCC2 + [H] (hydrogen atom),94.5
C-H,C#Cc1cnnc2c1CC(OC[CH2])CCC2 + [H] (hydrogen atom),102.8
C-H,C#Cc1cnnc2c1CC(OCC)[CH]CC2 + [H] (hydrogen atom),99.6
C-H,C#Cc1cnnc2c1CC(OCC)C[CH]C2 + [H] (hydrogen atom),98.4
C-H,C#Cc1cnnc2c1CC(OCC)CC[CH]2 + [H] (hydrogen atom),92.5

C#Cc1cnsc1NC:

bond,radicals formed,enthalpy of homolysis (kcal/mol)
C-C,[C]#C + CNc1[c]cns1,146.2
C-N,C#Cc1[c]snc1 + C[NH],107.8
C-N,C#Cc1cnsc1[NH] + [CH3] (methyl radical),70.7
C-H,[C]#Cc1cnsc1NC + [H] (hydrogen atom),121.0
C-H,C#Cc1[c]nsc1NC + [H] (hydrogen atom),110.6
N-H,C#Cc1cnsc1[N]C + [H] (hydrogen atom),86.5
C-H,C#Cc1cnsc1N[CH2] + [H] (hydrogen atom),91.8